Bonds broken and formed (computed, gas phase, 298.15 K, bond dissociation enthalpies in kJ/mol, ±2 kJ/mol):

NCc1cnc(N)nc1 + BrBr → NCBr + Nc1ncc(Br)cn1: ΔH -31.1 kJ/mol
  broken: C-C in NCc1cnc(N)nc1 410.0, Br-Br in BrBr 192.5
  formed: C-Br in NCBr 285.1, C-Br in Nc1ncc(Br)cn1 348.5

CC(C)c1ccc(O)o1 + BrBr → CBr + CC(Br)c1ccc(O)o1: ΔH -24.7 kJ/mol
  broken: C-C in CC(C)c1ccc(O)o1 303.7, Br-Br in BrBr 192.5
  formed: C-Br in CBr 293.5, C-Br in CC(Br)c1ccc(O)o1 227.4